## Heats of reaction, calculated (isolated molecules, 298.15 K, from a machine-learned potential, ±3 kJ/mol)

reaction	type	ΔH (kJ/mol)	ΔG (kJ/mol)
CC1CC(F)OC1=O + ClCl = CC1C(=O)OC(F)C1Cl + Cl	chlorination of a saturated carbon	-113	-110
CC1CC(F)OC1=O + ClCl = CC1CC(F)(Cl)OC1=O + Cl	chlorination of a saturated carbon	-120	-117
C=CC(C#CC)OC=N + O = CC#CC(CCO)OC=N	addition of water to the C=C bond	-47	2
C=CC(C#CC)OC=N + C=CC=C = CC#CC(OC=N)C1CC=CCC1	Diels-Alder reaction with 1,3-butadiene	-175	-113
C=C=CCN + C=CC=C = NCC=C1CC=CCC1	Diels-Alder reaction with 1,3-butadiene	-208	-147
C=C=CCN + C=CC=C = C=C1CC=CCC1CN	Diels-Alder reaction with 1,3-butadiene	-214	-151
Fc1cc(Cl)no1 + O[N+](=O)[O-] = O=[N+]([O-])c1c(Cl)noc1F + O	nitration of the aromatic ring with nitric acid	-73	-68
Fc1cc(Cl)no1 + ClCl = Fc1onc(Cl)c1Cl + Cl	chlorination of the aromatic ring	-92	-90
C#CCNC(=O)NCC + C = C#CC + CCNC(=O)NC	exchange of groups with methane	5	-2
C#CCNC(=O)NCC + O = C#CCNC(=O)O + CCN	hydrolysis of the C(=O)-N bond	18	10
CCCC(=O)OCC#N + C = CC + CCC(=O)OCC#N	exchange of groups with methane	11	6
CCCC(=O)OCC#N + O = CCCC(=O)OCC(N)=O	addition of water to the C≡N bond	-92	-46
CCc1coc(C=O)n1 + CN = CCc1coc(C=NC)n1 + O	imine formation with methylamine	-30	-25
CCc1coc(C=O)n1 + OO = CCc1coc(C(=O)O)n1 + O	oxidation of the C(=O)-H group with hydrogen peroxide	-358	-351
N#CCC=NCF + ClCl = N#CC(Cl)C=NCF + Cl	chlorination of a saturated carbon	-93	-91
N#CCC=NCF + ClCl = N#CCC=NC(F)Cl + Cl	chlorination of a saturated carbon	-118	-115
N#CCC(=O)C=CCN + ClCl = N#CCC(=O)C=CC(N)Cl + Cl	chlorination of a saturated carbon	-136	-133
N#CCC(=O)C=CCN + O = N#CCC(=O)CC(O)CN	addition of water to the C=C bond	-50	1
C=CCC(C)(C)CO + BrBr = CC(C)(CO)CC(Br)CBr	addition of bromine to the C=C bond	-115	-68
C=CCC(C)(C)CO + ClCl = C=CCC(C)(C)C(O)Cl + Cl	chlorination of a saturated carbon	-145	-140
Fc1cscn1 + O[N+](=O)[O-] = O=[N+]([O-])c1scnc1F + O	nitration of the aromatic ring with nitric acid	-84	-79
Fc1cscn1 + O[N+](=O)[O-] = O=[N+]([O-])c1nc(F)cs1 + O	nitration of the aromatic ring with nitric acid	-93	-88
C=CC=CCCN + BrBr = C=CC(Br)C(Br)CCN	addition of bromine to the C=C bond	-103	-53
C=CC=CCCN + Br = C=CCC(Br)CCN	addition of hydrogen bromide to the C=C bond	-56	-11